# Computed conformers (isolated molecules, atoms numbered as in the SMILES, hydrogens last, ±0.1 kcal/mol)

## CS(=O)(=O)[C@@H]1C[C@@H]2CCC[C@@H]2[C@@H](Cl)[C@@H]1Sc1cc(Cl)cnn1

conformer  shape                                                                                                                                                                 energy above the lowest (kcal/mol)
1          C1-S2-C5-C6 -139°; C12-C14-S15-C16 155°; C14-S15-C16-C17 -173°; S2 on C5 axial; C8 on C7 axial; C10 on C11 equatorial; Cl13 on C12 equatorial; S15 on C14 equatorial  0.00
2          C1-S2-C5-C6 168°; C12-C14-S15-C16 74°; C14-S15-C16-C17 -178°; S2 on C5 equatorial; C8 on C7 equatorial; C10 on C11 axial; Cl13 on C12 axial; S15 on C14 axial         0.19
3          C1-S2-C5-C6 -81°; C12-C14-S15-C16 82°; C14-S15-C16-C17 170°; S2 on C5 equatorial; C8 on C7 equatorial; C10 on C11 axial; Cl13 on C12 axial; S15 on C14 axial          0.39
4          C1-S2-C5-C6 44°; C12-C14-S15-C16 139°; C14-S15-C16-C17 -50°; S2 on C5 equatorial; C8 on C7 equatorial; C10 on C11 axial; Cl13 on C12 axial; S15 on C14 axial          0.86

## CS(=O)(=O)[C@@H]1C[C@@H]2CCC[C@@H]2[C@@H](Cl)[C@H]1Sc1cc(Cl)cnn1

conformer  shape                                                                                                                                                                 energy above the lowest (kcal/mol)
1          C1-S2-C5-C6 -151°; C12-C14-S15-C16 -160°; C14-S15-C16-C17 177°; S2 on C5 axial; C8 on C7 axial; C10 on C11 equatorial; Cl13 on C12 equatorial; S15 on C14 axial       0.00
2          C1-S2-C5-C6 -155°; C12-C14-S15-C16 -86°; C14-S15-C16-C17 -173°; S2 on C5 equatorial; C8 on C7 equatorial; C10 on C11 axial; Cl13 on C12 axial; S15 on C14 equatorial  2.07
3          C1-S2-C5-C6 78°; C12-C14-S15-C16 -73°; C14-S15-C16-C17 172°; S2 on C5 equatorial; C8 on C7 equatorial; C10 on C11 axial; Cl13 on C12 axial; S15 on C14 equatorial     2.43

## CS(=O)(=O)[C@@H]1C[C@@H]2CCC[C@H]2[C@@H](Cl)[C@H]1Sc1cc(Cl)cnn1

conformer  shape                                                                                                                                                                      energy above the lowest (kcal/mol)
1          C1-S2-C5-C6 59°; C12-C14-S15-C16 -139°; C14-S15-C16-C17 -167°; S2 on C5 equatorial; C8 on C7 equatorial; C10 on C11 equatorial; Cl13 on C12 axial; S15 on C14 equatorial   0.00
2          C1-S2-C5-C6 -151°; C12-C14-S15-C16 -88°; C14-S15-C16-C17 -167°; S2 on C5 equatorial; C8 on C7 equatorial; C10 on C11 equatorial; Cl13 on C12 axial; S15 on C14 equatorial  0.70
3          C1-S2-C5-C6 80°; C12-C14-S15-C16 -70°; C14-S15-C16-C17 170°; S2 on C5 equatorial; C8 on C7 equatorial; C10 on C11 equatorial; Cl13 on C12 axial; S15 on C14 equatorial     0.99
4          C1-S2-C5-C6 -42°; C12-C14-S15-C16 -76°; C14-S15-C16-C17 -178°; S2 on C5 equatorial; C8 on C7 equatorial; C10 on C11 equatorial; Cl13 on C12 axial; S15 on C14 equatorial   1.75

## O=C(CCF)O/N=C/O

conformer  shape                                                                                     energy above the lowest (kcal/mol)
1          O1-C2-C3-C4 -37°; C2-C3-C4-F5 -70°; O1-C2-O6-N7 -5°; C2-O6-N7-C8 160°; N7-C8-O9-H15 1°    0.00
2          O1-C2-C3-C4 42°; C2-C3-C4-F5 69°; O1-C2-O6-N7 7°; C2-O6-N7-C8 -141°; N7-C8-O9-H15 -1°     0.04
3          O1-C2-C3-C4 1°; C2-C3-C4-F5 -180°; O1-C2-O6-N7 0°; C2-O6-N7-C8 179°; N7-C8-O9-H15 0°      0.06
4          O1-C2-C3-C4 0°; C2-C3-C4-F5 -180°; O1-C2-O6-N7 -180°; C2-O6-N7-C8 -179°; N7-C8-O9-H15 0°  0.54
5          O1-C2-C3-C4 -134°; C2-C3-C4-F5 59°; O1-C2-O6-N7 -2°; C2-O6-N7-C8 164°; N7-C8-O9-H15 1°    1.11

## N[C@@H](C(=O)NCO)c1ccccc1

conformer  shape                                                                                                                       energy above the lowest (kcal/mol)
1          H14-N1-C2-C3 75°; N1-C2-C3-O4 -155°; C2-C3-N5-C6 -179°; C3-N5-C6-O7 64°; N5-C6-O7-H20 -67°; hydrogen bond O7-H···O4 2.30 Å  0.00
2          H14-N1-C2-C3 -89°; N1-C2-C3-O4 178°; C2-C3-N5-C6 -174°; C3-N5-C6-O7 63°; N5-C6-O7-H20 -67°; hydrogen bond O7-H···O4 2.29 Å  1.25
3          H14-N1-C2-C3 -90°; N1-C2-C3-O4 169°; C2-C3-N5-C6 179°; C3-N5-C6-O7 -63°; N5-C6-O7-H20 67°; hydrogen bond O7-H···O4 2.25 Å   1.35
4          H14-N1-C2-C3 29°; N1-C2-C3-O4 -11°; C2-C3-N5-C6 -178°; C3-N5-C6-O7 63°; N5-C6-O7-H20 -68°; hydrogen bond O7-H···O4 2.30 Å   1.62

## CC(C)(C)COCOCOc1ccccc1

conformer  shape                                                                                       energy above the lowest (kcal/mol)
1          C1-C2-C5-O6 -179°; C2-C5-O6-C7 -173°; C5-O6-C7-O8 74°; O6-C7-O8-C9 -132°; C7-O8-C9-O10 72°  0.00
2          C1-C2-C5-O6 179°; C2-C5-O6-C7 179°; C5-O6-C7-O8 -70°; O6-C7-O8-C9 -70°; C7-O8-C9-O10 -74°   0.85
3          C1-C2-C5-O6 -59°; C2-C5-O6-C7 -169°; C5-O6-C7-O8 -69°; O6-C7-O8-C9 177°; C7-O8-C9-O10 -66°  1.03
4          C1-C2-C5-O6 60°; C2-C5-O6-C7 177°; C5-O6-C7-O8 68°; O6-C7-O8-C9 -164°; C7-O8-C9-O10 -65°    1.18
5          C1-C2-C5-O6 60°; C2-C5-O6-C7 -172°; C5-O6-C7-O8 68°; O6-C7-O8-C9 71°; C7-O8-C9-O10 106°     2.00